# Electron affinities of radicals (calculated, isolated molecules, 298.15 K, machine-learned potential, ±1.9 kJ/mol)

radical: anion; electron affinity (kJ/mol)
CP(C)CO[CH]C=O: CP(C)CO[CH-]C=O; 167